Calculated acidities (isolated molecules, 298.15 K, ±0.02 eV):

CC(=O)NC1CC(=O)N(N)C1:

ion formed: atom; deprotonation enthalpy (eV)
CC(=O)[N-]C1CC(=O)N(N)C1: N; 15.112
CC(=O)NC1[CH-]C(=O)N(N)C1: C; 15.631
[CH2-]C(=O)NC1CC(=O)N(N)C1: C; 15.953
CC(=O)NC1CC(=O)N([NH-])C1: N; 15.956

N#CC(CCN)CCO:

N#CC(CCN)CC[O-]: O; 15.619
N#C[C-](CCN)CCO: C; 15.856